Calculated proton affinities (gas phase, 298.15 K, ±2 kJ/mol)

C=C(C)CCCC(N)=O

ion formed	atom	proton affinity (kJ/mol)
C=C(C)CCCC(N)=[OH+]	O	912

C=C(C)CCCC1CO1

ion formed	atom	proton affinity (kJ/mol)
C=C(C)CCCC1C[OH+]1	O	853

C=C(C)CCCCOC

ion formed	atom	proton affinity (kJ/mol)
C=C(C)CCCC[OH+]C	O	868

C=CCCCC=O

ion formed	atom	proton affinity (kJ/mol)
C=CCCCC=[OH+]	O	821

C=CCCCCC1CO1

ion formed	atom	proton affinity (kJ/mol)
C=CCCCCC1C[OH+]1	O	852

C=CCCCCC=O

ion formed	atom	proton affinity (kJ/mol)
C=CCCCCC=[OH+]	O	804

C=CCCCCCCO

ion formed	atom	proton affinity (kJ/mol)
C=CCCCCCC[OH2+]	O	830

C=CCCCCS

ion formed	atom	proton affinity (kJ/mol)
C=CCCCC[SH2+]	S	806